**Proton affinities, computed (isolated molecules, 298.15 K, machine-learned potential, ±0.5 kcal/mol)**

**CN=C(CN(C)C)C(F)(F)F**

ion formed: atom | proton affinity (kcal/mol)
- CN=C(C[NH+](C)C)C(F)(F)F: N | 228.9
- C[NH+]=C(CN(C)C)C(F)(F)F: N | 216.4

**Nc1ccc2c(O)c[nH]c2c1**

- [NH3+]c1ccc2c(O)c[nH]c2c1: N | 217.1
- Nc1ccc2c([OH2+])c[nH]c2c1: O | 186.8

**N#Cc1oc(N)cc1CN**

- N#Cc1oc(N)cc1C[NH3+]: N | 217.9
- [NH+]#Cc1oc(N)cc1CN: N | 210.8
- N#Cc1oc([NH3+])cc1CN: N | 194.9

**O=S(=O)(c1ccccn1)C1CCOC1**

- O=S(=O)(c1cccc[nH+]1)C1CCOC1: N | 220.4
- O=S(=O)(c1ccccn1)C1CC[OH+]C1: O | 207.9
- O=S(=[OH+])(c1ccccn1)C1CCOC1: O | 205.8

**O=C(CCF)SCO**

- OCSC(=[OH+])CCF: O | 197.7
- O=C(CCF)[SH+]CO: S | 184.3

**C=C(COC)COC=CCc1ccccc1**

- C=C(COC)C[OH+]C=CCc1ccccc1: O | 211.3
- C=C(COC=CCc1ccccc1)C[OH+]C: O | 210.6